Torsional energies, computed (isolated molecules, the rest relaxed at each angle, atoms numbered as in the SMILES, hydrogens last, from a machine-learned potential, ±0.4 kJ/mol)

**C#CCC=C=CCCl**

C5-C6-C7-Cl8 angle (degrees)	torsional energy (kJ/mol)
0	5.8
15	6.4
30	8.2
45	10.1
60	9.9
75	7.1
90	3.4
105	0.7
120	0.0
135	1.5
150	4.7
165	8.5
180	10.4
195	8.5
210	4.7
225	1.5
240	0.0
255	0.7
270	3.4
285	7.1
300	9.9
315	10.1
330	8.2
345	6.4

**N#CCCP**

C2-C3-C4-P5 angle (degrees)	torsional energy (kJ/mol)
0	18.2
15	15.7
30	9.7
45	3.6
60	0.2
75	0.6
90	4.4
105	9.4
120	12.3
135	10.0
150	5.1
165	1.1
180	0.0
195	1.1
210	5.1
225	10.0
240	12.3
255	9.4
270	4.4
285	0.6
300	0.2
315	3.6
330	9.7
345	15.7